**Isomers of C5H8N2O6, calculated (isolated molecules, 298.15 K, ±0.6 kcal/mol)**

isomer,relative enthalpy (kcal/mol)
COC(=O)CNC(=O)OC[N+](=O)[O-],2.0
CC(=O)NCOC(=O)OC[N+](=O)[O-],0.0